Relaxed molecules: calculated positions (Å); atoms in no particular order

{"atoms": ["C", "Br", "H", "C", "H", "H", "C", "C", "H", "H", "C", "Cl", "O", "H", "H", "H", "C", "C", "O", "C", "C", "C", "O"],
 "positions": [[-2.647, 0.75, 0.593], [1.141, 2.109, 0.535], [2.951, 0.861, 1.679], [-1.967, 0.56, -1.72], [-3.258, 1.226, 1.346], [0.218, -2.609, -0.485], [-2.735, 1.158, -0.731], [1.33, -1.26, 0.718], [-0.301, -2.493, 1.212], [-0.476, -0.92, -2.132], [-1.09, -0.459, -1.369], [-3.826, 2.432, -1.158], [1.771, -1.133, 1.823], [-1.683, -0.585, 1.959], [-2.054, 0.889, -2.744], [3.625, 1.971, 0.441], [2.992, 0.12, -0.337], [2.864, 1.236, 0.667], [3.89, 0.041, -1.114], [-0.979, -0.88, -0.047], [0.033, -1.929, 0.346], [-1.766, -0.271, 0.928], [1.971, -0.812, -0.409]]}

Bonds of each atom but hydrogen, with their lengths:
C1: H5 1.080, C7 1.388, C22 1.390
Br2: C18 1.936
C4: C7 1.388, C11 1.389, H15 1.079
C7: C1 1.388, C4 1.388, Cl12 1.731
C8: O13 1.197, C21 1.506, O23 1.372
C11: C4 1.389, H10 1.082, C20 1.392
Cl12: C7 1.731
O13: C8 1.197
C17: C18 1.507, O19 1.190, O23 1.384
C18: Br2 1.936, H3 1.083, H16 1.082, C17 1.507
O19: C17 1.190
C20: C11 1.392, C21 1.510, C22 1.393
C21: H6 1.090, C8 1.506, H9 1.086, C20 1.510
C22: C1 1.390, H14 1.081, C20 1.393
O23: C8 1.372, C17 1.384

Double bonds: C8=O13, C17=O19
Aromatic bonds: C1:C7, C1:C22, C4:C7, C4:C11, C11:C20, C20:C22

SMILES: O=C(CBr)OC(=O)Cc1ccc(Cl)cc1

Atoms in the order of the SMILES: O19, C17, C18, Br2, O23, C8, O13, C21, C20, C11, C4, C7, Cl12, C1, C22

---

{"atoms": ["O", "C", "H", "H", "H", "H", "C", "H", "O", "C", "H", "C", "H", "C", "C", "H", "C", "H", "C", "C", "H", "H", "H", "C", "H", "H", "C", "H", "O", "C", "O", "C", "H", "C"],
 "positions": [[-1.715, -0.412, 1.154], [1.194, 1.145, 1.154], [0.155, -1.451, 1.645], [0.694, 3.13, 1.783], [0.808, 0.695, 2.058], [0.236, -3.528, 2.824], [-1.518, -0.832, 0.041], [0.952, -3.823, -0.145], [-1.079, 1.653, -1.396], [-2.279, 1.893, -0.833], [0.653, -5.088, 1.926], [0.515, -4.017, 1.901], [-1.894, -0.657, -2.043], [-2.458, -0.615, -1.117], [2.197, 0.95, -1.016], [1.56, 4.199, -0.278], [1.605, 3.125, -0.163], [2.568, -1.397, 1.087], [0.532, -1.839, 0.702], [-3.2, 0.706, -0.965], [-0.5, 2.404, -1.197], [2.512, 2.786, -2.081], [-3.838, 0.704, -0.086], [1.733, 0.34, 0.148], [-3.169, -1.443, -1.121], [2.198, -1.598, -0.618], [0.681, -3.324, 0.778], [2.605, 0.336, -1.809], [-2.565, 2.936, -0.308], [2.14, 2.332, -1.173], [-0.446, -1.551, -0.325], [1.837, -1.156, 0.312], [-3.836, 0.878, -1.835], [1.126, 2.524, 1.0]]}

Bonds of each atom but hydrogen, with their lengths:
O1: C7 1.206
C2: H5 1.081, C24 1.397, C34 1.389
C7: O1 1.206, C14 1.507, O31 1.342
O9: C10 1.347, H21 0.969
C10: O9 1.347, C20 1.508, O29 1.202
C12: H6 1.081, H11 1.080, C27 1.330
C14: C7 1.507, H13 1.085, C20 1.523, H25 1.091
C15: C24 1.394, H28 1.083, C30 1.392
C17: H16 1.081, C30 1.391, C34 1.394
C19: H3 1.087, C27 1.494, O31 1.447, C32 1.524
C20: C10 1.508, C14 1.523, H23 1.086, H33 1.091
C24: C2 1.397, C15 1.394, C32 1.509
C27: H8 1.084, C12 1.330, C19 1.494
O29: C10 1.202
C30: C15 1.392, C17 1.391, H22 1.081
O31: C7 1.342, C19 1.447
C32: H18 1.092, C19 1.524, C24 1.509, H26 1.091
C34: C2 1.389, H4 1.080, C17 1.394

Double bonds: O1=C7, C10=O29, C12=C27
Aromatic bonds: C2:C24, C2:C34, C15:C24, C15:C30, C17:C30, C17:C34

C19 [C@@H]: H3, C32, O31 clockwise seen from C27

SMILES: C=C[C@@H](Cc1ccccc1)OC(=O)CCC(=O)O

Atoms in the order of the SMILES: C12, C27, C19, C32, C24, C2, C34, C17, C30, C15, O31, C7, O1, C14, C20, C10, O29, O9

---

{"atoms": ["H", "H", "C", "C", "N", "C", "H", "C", "H", "H", "H", "Cl", "C"],
 "positions": [[0.084, 1.248, 1.04], [2.745, -1.839, 2.194], [-1.362, 0.737, -1.309], [-0.063, 0.187, 0.829], [0.518, -0.707, -1.422], [1.944, -1.261, 1.805], [-2.312, 0.411, -0.891], [-0.211, 0.011, -0.671], [1.239, -1.173, -0.868], [-1.342, 0.57, -2.379], [-1.006, -0.088, 1.305], [-1.263, 2.498, -1.022], [1.029, -0.595, 1.39]]}

Bonds of each atom but hydrogen, with their lengths:
C3: H7 1.088, C8 1.503, H10 1.083, Cl12 1.787
C4: H1 1.092, C8 1.518, H11 1.092, C13 1.456
N5: C8 1.269, H9 1.022
C6: H2 1.062, C13 1.205
C8: C3 1.503, C4 1.518, N5 1.269
Cl12: C3 1.787
C13: C4 1.456, C6 1.205

Double bond: N5=C8
Triple bond: C6#C13

SMILES: C#CCC(=N)CCl

Atoms in the order of the SMILES: C6, C13, C4, C8, N5, C3, Cl12

---

{"atoms": ["H", "H", "C", "O", "O", "N", "H", "O", "H", "N", "C", "C", "O"],
 "positions": [[-2.009, 0.174, -2.432], [-0.003, -1.58, 0.846], [0.722, -0.789, 0.994], [1.993, 0.356, -0.57], [0.291, 1.16, 2.3], [1.564, -0.736, -0.239], [-2.213, 1.722, -1.37], [1.792, -1.796, -0.791], [1.396, -1.021, 1.813], [-1.005, 0.183, -0.712], [-1.79, 0.74, -1.539], [0.08, 0.549, 1.298], [-0.819, 1.037, 0.402]]}

Bonds of each atom but hydrogen, with their lengths:
C3: H2 1.083, N6 1.494, H9 1.086, C12 1.515
O4: N6 1.219
O5: C12 1.192
N6: C3 1.494, O4 1.219, O8 1.217
O8: N6 1.217
N10: C11 1.269, O13 1.416
C11: H1 1.080, H7 1.083, N10 1.269
C12: C3 1.515, O5 1.192, O13 1.360
O13: N10 1.416, C12 1.360

Double bonds: O5=C12, N6=O8, N10=C11

SMILES: C=NOC(=O)C[N+](=O)[O-]

Atoms in the order of the SMILES: C11, N10, O13, C12, O5, C3, N6, O8, O4